Calculated geometry and vibrations of ON[C@]12CCC[C@@]13CCSC[C@@H]3SC2, C10H17NOS2 (gas phase, Å, at the energy minimum)

31
ON[C@]12CCC[C@@]13CCSC[C@@H]3SC2
O -3.1713 1.3005 0.1210
N -1.7709 1.2333 0.4680
C -1.2318 0.0250 -0.2179
C -1.6695 -1.1136 0.6887
C -0.8025 -0.8102 1.9532
C 0.3557 0.1497 1.5177
C 0.3007 -0.0090 -0.0161
C 1.0116 -1.3537 -0.2799
C 2.5454 -1.1204 -0.4416
S 3.2460 0.4781 0.1244
C 2.0899 1.7039 -0.6189
C 0.9263 0.8924 -1.1142
S -0.4181 1.6512 -2.1005
C -1.4664 0.1875 -1.7149
H -3.5913 1.3611 0.9808
H -1.3906 2.0421 -0.0175
H -1.4346 -2.0852 0.2556
H -2.7355 -1.0861 0.8992
H -0.4056 -1.7309 2.3795
H -1.4084 -0.3337 2.7193
H 1.3130 -0.1646 1.9224
H 0.1598 1.1646 1.8516
H 0.6468 -1.8150 -1.2011
H 0.8338 -2.0576 0.5304
H 2.8445 -1.2732 -1.4758
H 3.1027 -1.8415 0.1546
H 1.8047 2.4014 0.1674
H 2.5926 2.2412 -1.4204
H 1.3447 0.2101 -1.8527
H -1.1258 -0.6696 -2.2955
H -2.4961 0.4222 -1.9667

Frequencies (harmonic, cm-1): 88, 114, 150, 165, 189, 223, 252, 279, 292, 297, 319, 346, 378, 400, 429, 435, 468, 537, 568, 599, 650, 672, 706, 720, 749, 771, 806, 835, 864, 881, 898, 914, 932, 960, 974, 987, 996, 1017, 1042, 1064, 1080, 1092, 1147, 1151, 1162, 1180, 1193, 1223, 1226, 1239, 1247, 1258, 1277, 1286, 1292, 1307, 1319, 1330, 1343, 1366, 1372, 1399, 1473, 1485, 1490, 1499, 1504, 1510, 1518, 1522, 3034, 3054, 3064, 3064, 3067, 3068, 3076, 3094, 3100, 3115, 3120, 3122, 3132, 3147, 3154, 3444, 3840
Zero-point energy: 167.5 kcal/mol
Entropy at 298.15 K (vibrations below 60 cm^-1 counted as 60): 457.6 J/(mol K)
Rotational constants (GHz): 0.901, 0.503, 0.400